# Effects of one substituent, calculated (gas phase, 298.15 K, ±2 kJ/mol)

## Bond dissociation enthalpy

substituent,molecule,product,bond dissociation enthalpy (kJ/mol)
acetyl,C#CCC(CC(C)=O)OC(C)=O,C#CCC([CH]C(C)=O)OC(C)=O + [H],395.0
H,C#CCC(C)OC(C)=O,C#CCC([CH2])OC(C)=O + [H],432.6
tert-butyl,C#CCC(CC(C)(C)C)OC(C)=O,C#CCC([CH]C(C)(C)C)OC(C)=O + [H],417.2
dimethylamino,C#CCC(CN(C)C)OC(C)=O,C#CCC([CH]N(C)C)OC(C)=O + [H],383.0
cyanomethyl,C#CCC(CCC#N)OC(C)=O,C#CCC([CH]CC#N)OC(C)=O + [H],425.4
chloromethyl,C#CCC(CCCl)OC(C)=O,C#CCC([CH]CCl)OC(C)=O + [H],418.3

## Deprotonation enthalpy

substituent,molecule,product,deprotonation enthalpy (kJ/mol)
cyano,CC(C)(O)CC#N,CC(C)(O)[CH-]C#N,1528.8
formyl,CC(C)(O)CC=O,CC(C)(O)[CH-]C=O,1479.9
acetyl,CC(=O)CC(C)(C)O,CC(=O)[CH-]C(C)(C)O,1490.9
methoxycarbonyl,COC(=O)CC(C)(C)O,COC(=O)[CH-]C(C)(C)O,1521.3
nitro,CC(C)(O)C[N+](=O)[O-],CC(C)(O)[CH-][N+](=O)[O-],1451.9
methylsulfonyl,CC(C)(O)CS(C)(=O)=O,CC(C)(O)[CH-]S(C)(=O)=O,1509.7
carboxy,CC(C)(O)CC(=O)O,CC(C)(O)[CH-]C(=O)O,1507.4
carbamoyl,CC(C)(O)CC(N)=O,CC(C)(O)[CH-]C(N)=O,1532.5

## Proton affinity

substituent,molecule,product,proton affinity (kJ/mol)
cyanomethyl,N#CCC(=O)CCC=O,N#CCC(=O)CCC=[OH+],817.7
formyl,O=CCCC(=O)C=O,O=CC(=O)CCC=[OH+],818.5
methoxycarbonyl,COC(=O)C(=O)CCC=O,COC(=O)C(=O)CCC=[OH+],837.2
acetyl,CC(=O)C(=O)CCC=O,CC(=O)C(=O)CCC=[OH+],832.9
difluoromethyl,O=CCCC(=O)C(F)F,O=C(CCC=[OH+])C(F)F,818.7
nitro,O=CCCC(=O)[N+](=O)[O-],O=C(CCC=[OH+])[N+](=O)[O-],783.3
bromo,O=CCCC(=O)Br,O=C(Br)CCC=[OH+],804.3
trifluoromethoxy,O=CCCC(=O)OC(F)(F)F,O=C(CCC=[OH+])OC(F)(F)F,815.4
trifluoromethyl,O=CCCC(=O)C(F)(F)F,O=C(CCC=[OH+])C(F)(F)F,800.9
chloro,O=CCCC(=O)Cl,O=C(Cl)CCC=[OH+],805.4
fluoro,O=CCCC(=O)F,O=C(F)CCC=[OH+],796.8
cyano,N#CC(=O)CCC=O,N#CC(=O)CCC=[OH+],790.8
methylsulfonyl,CS(=O)(=O)C(=O)CCC=O,CS(=O)(=O)C(=O)CCC=[OH+],831.0